# Tautomers, computed (gas phase, 298.15 K, ±0.5 kcal/mol)

tautomer A: tautomer B | ΔH (A to B) (kcal/mol) | ΔG (A to B) (kcal/mol) | B at equilibrium (%)
- COC(O)=C1CCCC1=CO: COC(=O)C1CCCC1C=O | -28.6 | -28.8 | >99
- COC(=O)C1CCCC1=CO: COC(=O)C1CCCC1C=O | -5.0 | -6.0 | >99
- COC(O)=C1CCCC1C=O: COC(=O)C1CCCC1C=O | -22.3 | -22.8 | >99